Conformers (calculated, isolated molecules, atoms numbered as in the SMILES, hydrogens last, ±0.4 kJ/mol)

**CS(=O)(=O)c1ccc(/C=N\O)cn1**

conformer,shape,relative energy (kJ/mol)
1,C1-S2-C5-C6 -135°; C7-C8-C9-N10 -1°; C9-N10-O11-H20 -179°,0.00
2,C1-S2-C5-C6 -138°; C7-C8-C9-N10 175°; C9-N10-O11-H20 -179°,1.93
3,C1-S2-C5-C6 -134°; C7-C8-C9-N10 -176°; C9-N10-O11-H20 179°,1.95

**CS(=O)(=O)c1ccc(/C=N/O)nc1**

conformer,shape,relative energy (kJ/mol)
1,C1-S2-C5-C6 -92°; C7-C8-C9-N10 1°; C9-N10-O11-H20 180°,0.00
2,C1-S2-C5-C6 95°; C7-C8-C9-N10 -178°; C9-N10-O11-H20 180°,15.22

**CS(=O)(=O)c1ccc(/C=N\O)nc1**

conformer,shape,relative energy (kJ/mol)
1,C1-S2-C5-C6 -94°; C7-C8-C9-N10 179°; C9-N10-O11-H20 1°; hydrogen bond O11-H···N12 1.76 Å,0.00
2,C1-S2-C5-C6 -94°; C7-C8-C9-N10 3°; C9-N10-O11-H20 180°,1.20
3,C1-S2-C5-C6 -96°; C7-C8-C9-N10 175°; C9-N10-O11-H20 -180°,21.03

**CS(=O)(=O)c1ccc(CC(F)(F)F)cn1**

conformer,shape,relative energy (kJ/mol)
1,C1-S2-C5-C6 -133°; C7-C8-C9-C10 85°; C8-C9-C10-F11 179°,0.00
2,C1-S2-C5-C6 -136°; C7-C8-C9-C10 -84°; C8-C9-C10-F11 61°,1.16
3,C1-S2-C5-C6 -134°; C7-C8-C9-C10 2°; C8-C9-C10-F11 -61°,8.37

**CS(=O)(=O)c1ccc(C[C@H]2CC[C@H]3C[C@@H](C(F)F)CC[C@@H]32)nn1**

conformer,shape,relative energy (kJ/mol)
1,C1-S2-C5-C6 -140°; C7-C8-C9-C10 -68°; C8-C9-C10-C11 176°; C14-C15-C16-F17 -59°; C12 on C13 equatorial; C16 on C15 equatorial; C10 on C21 equatorial,0.00
2,C1-S2-C5-C6 -140°; C7-C8-C9-C10 -105°; C8-C9-C10-C11 62°; C14-C15-C16-F17 -59°; C12 on C13 equatorial; C16 on C15 equatorial; C10 on C21 equatorial,0.02
3,C1-S2-C5-C6 146°; C7-C8-C9-C10 79°; C8-C9-C10-C11 62°; C14-C15-C16-F17 67°; C12 on C13 equatorial; C16 on C15 equatorial; C10 on C21 equatorial,0.54
4,C1-S2-C5-C6 158°; C7-C8-C9-C10 -68°; C8-C9-C10-C11 178°; C14-C15-C16-F17 -59°; C12 on C13 equatorial; C16 on C15 equatorial; C10 on C21 equatorial,1.19
5,C1-S2-C5-C6 157°; C7-C8-C9-C10 -87°; C8-C9-C10-C11 -64°; C14-C15-C16-F17 67°; C12 on C13 equatorial; C16 on C15 equatorial; C10 on C21 equatorial,2.77

**CS(=O)(=O)c1ccc(CN)cc1OCc1nc[nH]n1**

conformer,shape,relative energy (kJ/mol)
1,C1-S2-C5-C6 117°; C7-C8-C9-N10 -104°; C8-C9-N10-H27 -58°; C11-C12-O13-C14 -13°; C12-O13-C14-C15 -67°,0.00
2,C1-S2-C5-C6 -120°; C7-C8-C9-N10 148°; C8-C9-N10-H27 -70°; C11-C12-O13-C14 6°; C12-O13-C14-C15 173°,0.03
3,C1-S2-C5-C6 -117°; C7-C8-C9-N10 -94°; C8-C9-N10-H27 57°; C11-C12-O13-C14 11°; C12-O13-C14-C15 67°,0.80
4,C1-S2-C5-C6 117°; C7-C8-C9-N10 31°; C8-C9-N10-H27 -174°; C11-C12-O13-C14 -11°; C12-O13-C14-C15 -68°,1.33
5,C1-S2-C5-C6 121°; C7-C8-C9-N10 150°; C8-C9-N10-H27 173°; C11-C12-O13-C14 -5°; C12-O13-C14-C15 -175°,3.77